**Enthalpies of isomers (computed, isolated molecules, 298.15 K)**

C6H10O3Si (±0.009 eV):

isomer	ΔH relative to the lowest isomer listed (eV)
O=C(O)C/C=C/C(=O)C[SiH3]	0.000
O=C(O)C/C=C\C(=O)C[SiH3]	0.002

C8H12S (±0.008 eV):

isomer	ΔH relative to the lowest isomer listed (eV)
C=C/C=C/[C@@H]1C[C@@H]1SC	0.000
C=C/C=C\[C@@H]1C[C@H]1SC	0.036
C=C/C=C/[C@@H]1C[C@H]1SC	0.040
C=C/C=C\[C@@H]1C[C@@H]1SC	0.059

C10H14O (±0.02 eV):

isomer	ΔH relative to the lowest isomer listed (eV)
CC(C)(C)c1ccc(O)cc1	0.000
COc1cccc(C(C)C)c1	0.482
CCCc1cccc(OC)c1	0.521
CCOCCc1ccccc1	0.589
CC(=O)C[C@H]1C=C[C@H](C)C=C1	0.970
C#C[C@H]1CC[C@H](C(C)=O)CC1	1.635
C#CC[C@@H]1CC[C@@H](C(C)=O)C1	1.827
C#C[C@@H]1CC[C@H](CC(C)=O)C1	1.846
C=C(C)[C@@H]1C[C@@H]1/C=C/C(C)=O	1.937
C#CC[C@@H](C=O)CC1CCC1	3.027
C=C(/C=C/C1CCC1)[C@@H]1CO1	3.237
C=CC/C(=C/[C@@H]1CO1)C1CC1	3.524

C15H18BN3O2 (±0.013 eV):

isomer	ΔH relative to the lowest isomer listed (eV)
OB(O)[C@@H]1CCc2ncnnc2[C@@H]1CCc1ccccc1	0.000
OB(O)[C@@H]1CCc2ncnnc2[C@H]1CCc1ccccc1	0.014